Bond dissociation enthalpies, computed (isolated molecules, 298.15 K, ±0.019 eV):

CP(C)(=O)CCC(=O)O

| bond | radicals formed | bond dissociation enthalpy (eV) |
| --- | --- | --- |
| O-H | CP(C)(=O)CCC([O])=O + hydrogen atom, [H] | 4.836 |
| C-O | CP(C)(=O)CC[C]=O + hydroxyl radical, [OH] | 4.813 |
| C-H | [CH2]P(C)(=O)CCC(=O)O + hydrogen atom, [H] | 4.488 |
| C-H | CP(C)(=O)[CH]CC(=O)O + hydrogen atom, [H] | 4.209 |
| C-C | [CH2]CP(C)(C)=O + O=[C]O | 4.064 |
| C-H | CP(C)(=O)C[CH]C(=O)O + hydrogen atom, [H] | 4.055 |
| C-C | [CH2]P(C)(C)=O + [CH2]C(=O)O | 3.805 |
| C-P | methyl radical, [CH3] + C[P](=O)CCC(=O)O | 3.796 |
| C-P | C[P](C)=O + [CH2]CC(=O)O | 3.752 |

CP(C)(=O)CCCO

| bond | radicals formed | bond dissociation enthalpy (eV) |
| --- | --- | --- |
| O-H | CP(C)(=O)CCC[O] + hydrogen atom, [H] | 4.708 |
| C-H | [CH2]P(C)(=O)CCCO + hydrogen atom, [H] | 4.469 |
| C-O | [CH2]CCP(C)(C)=O + hydroxyl radical, [OH] | 4.305 |
| C-H | CP(C)(=O)[CH]CCO + hydrogen atom, [H] | 4.259 |
| C-H | CP(C)(=O)C[CH]CO + hydrogen atom, [H] | 4.244 |
| C-C | [CH2]P(C)(C)=O + [CH2]CO | 4.102 |
| C-H | CP(C)(=O)CC[CH]O + hydrogen atom, [H] | 4.061 |
| C-C | [CH2]CP(C)(C)=O + [CH2]O | 3.926 |
| C-P | C[P](C)=O + [CH2]CCO | 3.904 |
| C-P | methyl radical, [CH3] + C[P](=O)CCCO | 3.812 |

CP(C)(=O)CCCl

| bond | radicals formed | bond dissociation enthalpy (eV) |
| --- | --- | --- |
| C-H | [CH2]P(C)(=O)CCCl + hydrogen atom, [H] | 4.465 |
| C-H | CP(C)(=O)[CH]CCl + hydrogen atom, [H] | 4.259 |
| C-H | CP(C)(=O)C[CH]Cl + hydrogen atom, [H] | 4.172 |
| C-C | [CH2]P(C)(C)=O + [CH2]Cl | 3.815 |
| C-P | methyl radical, [CH3] + C[P](=O)CCCl | 3.756 |
| C-P | C[P](C)=O + [CH2]CCl | 3.640 |
| C-Cl | [CH2]CP(C)(C)=O + chlorine atom, [Cl] | 3.611 |

CP(C)(=O)CCF

| bond | radicals formed | bond dissociation enthalpy (eV) |
| --- | --- | --- |
| C-F | [CH2]CP(C)(C)=O + fluorine atom, [F] | 4.859 |
| C-H | [CH2]P(C)(=O)CCF + hydrogen atom, [H] | 4.467 |
| C-H | CP(C)(=O)[CH]CF + hydrogen atom, [H] | 4.361 |
| C-H | CP(C)(=O)C[CH]F + hydrogen atom, [H] | 4.292 |
| C-C | [CH2]P(C)(C)=O + [CH2]F | 3.987 |
| C-P | methyl radical, [CH3] + C[P](=O)CCF | 3.763 |
| C-P | C[P](C)=O + [CH2]CF | 3.716 |

CP(C)(=O)CCN

| bond | radicals formed | bond dissociation enthalpy (eV) |
| --- | --- | --- |
| C-H | [CH2]P(C)(=O)CCN + hydrogen atom, [H] | 4.470 |
| N-H | CP(C)(=O)CC[NH] + hydrogen atom, [H] | 4.347 |
| C-H | CP(C)(=O)[CH]CN + hydrogen atom, [H] | 4.272 |
| C-H | CP(C)(=O)C[CH]N + hydrogen atom, [H] | 3.861 |
| C-P | C[P](C)=O + [CH2]CN | 3.756 |
| C-P | methyl radical, [CH3] + C[P](=O)CCN | 3.750 |
| C-N | [CH2]CP(C)(C)=O + amino radical, [NH2] | 3.735 |
| C-C | [CH2]P(C)(C)=O + [CH2]N | 3.632 |

CP(C)(=O)CCO

| bond | radicals formed | bond dissociation enthalpy (eV) |
| --- | --- | --- |
| O-H | CP(C)(=O)CC[O] + hydrogen atom, [H] | 4.689 |
| C-H | [CH2]P(C)(=O)CCO + hydrogen atom, [H] | 4.473 |
| C-H | CP(C)(=O)[CH]CO + hydrogen atom, [H] | 4.305 |
| C-O | [CH2]CP(C)(C)=O + hydroxyl radical, [OH] | 4.195 |
| C-H | CP(C)(=O)C[CH]O + hydrogen atom, [H] | 4.005 |
| C-C | [CH2]P(C)(C)=O + [CH2]O | 3.906 |
| C-P | C[P](C)=O + [CH2]CO | 3.841 |
| C-P | methyl radical, [CH3] + C[P](=O)CCO | 3.781 |